**Enthalpies of isomers (computed, gas phase, 298.15 K)**

**C4H5FOS (±0.007 eV)**

isomer: enthalpy above the lowest of these (eV)
O=C[C@@H](F)/C=C\S: 0.000
O=C[C@@H](F)/C=C/S: 0.022

**C12H16O3S (±0.03 eV)**

CC(C)c1cccc(C(=O)CS(C)(=O)=O)c1: 0.000
CC(C)CC(=O)c1cccc(S(C)(=O)=O)c1: 0.054
CC(=O)O[C@@H](Cc1ccc(C)cc1)[S@@](C)=O: 0.141
COc1ccc(S(C)(=O)=O)c2c1CCCC2: 0.299
C[S@@](=O)CC(=O)C[C@@H](O)Cc1ccccc1: 0.568
COc1ccc([C@@H]2CC[C@H]2S(C)(=O)=O)cc1: 1.171